Acidities of OCc1cc(C(F)(F)F)[nH]n1, calculated (isolated molecules, 298.15 K, machine-learned potential, ±0.02 eV)

| ion formed | atom | deprotonation enthalpy (eV) |
| --- | --- | --- |
| OCc1cc(C(F)(F)F)[n-]n1 | N | 14.397 |
| [O-]Cc1cc(C(F)(F)F)[nH]n1 | O | 15.916 |